Reaction energies, computed (gas phase, 298.15 K, ±0.02 to 0.04 eV)

reaction: ΔH (eV)
- NC(=S)CC1CCC1 + chlorine, ClCl = NC(=S)C(Cl)C1CCC1 + hydrogen chloride, Cl: -1.355
- NC(=S)CC1CCC1 + chlorine, ClCl = NC(=S)CC1CCC1Cl + hydrogen chloride, Cl: -1.434
- NC(=S)CO + chlorine, ClCl = NC(=S)C(O)Cl + hydrogen chloride, Cl: -1.401
- NC(=S)COC(F)(F)F + methane, C = CCOC(F)(F)F + NC=S: 0.237
- NC(=S)COC(F)(F)F + chlorine, ClCl = NC(=S)C(Cl)OC(F)(F)F + hydrogen chloride, Cl: -1.073
- NC(=S)C[N+](=O)[O-] + chlorine, ClCl = NC(=S)C(Cl)[N+](=O)[O-] + hydrogen chloride, Cl: -0.973
- NC(=S)C[SiH3] + chlorine, ClCl = NC(=S)C([SiH3])Cl + hydrogen chloride, Cl: -1.200
- NC(=S)Cc1ccc(F)cc1 + chlorine, ClCl = NC(=S)Cc1ccc(F)c(Cl)c1 + hydrogen chloride, Cl: -1.143
- NC(=S)Cc1ccc(F)cc1 + nitric acid, O[N+](=O)[O-] = NC(=S)Cc1ccc(F)c([N+](=O)[O-])c1 + water, O: -0.981
- NC(=S)Cc1ccco1 + nitric acid, O[N+](=O)[O-] = NC(=S)Cc1cc([N+](=O)[O-])co1 + water, O: -1.127
- NC(=S)Cc1cccs1 + chlorine, ClCl = NC(=S)Cc1ccc(Cl)s1 + hydrogen chloride, Cl: -1.085
- C#CCC(=S)OCC#CC + chlorine, ClCl = C#CCC(=S)OCC#CCCl + hydrogen chloride, Cl: -1.019
- C#CCC(=S)OCC#CC + methane, C = propyne, C#CC + CC#CCOC(C)=S: -0.060
- C#CCCC(=S)OCO + methane, C = ethylacetylene, C#CCC + CC(=S)OCO: 0.078
- C#CCCC(=S)OCO + methane, C = propyne, C#CC + CCC(=S)OCO: 0.059
- C#CCCC(=S)OCc1ccc(C(F)(F)F)cc1 + chlorine, ClCl = C#CC(Cl)CC(=S)OCc1ccc(C(F)(F)F)cc1 + hydrogen chloride, Cl: -1.130
- C#CCCC(=S)OCc1ccc(C(F)(F)F)cc1 + chlorine, ClCl = C#CCCC(=S)OCc1ccc(C(F)(F)F)cc1Cl + hydrogen chloride, Cl: -1.210
- C#CCCOC(=S)CC(=C)C + hydrogen bromide, Br = C#CCCOC(=S)CC(C)(C)Br: -0.809
- C#CCCOC(=S)CC(=C)C + methane, C = C#CCCOC(C)=S + isobutene, C=C(C)C: 0.066